Bond dissociation enthalpies, computed (gas phase, 298.15 K, some bonds left out, machine-learned potential, ±0.5 kcal/mol)

CSCC=NCc1ccccc1:

bond: radicals formed, bond dissociation enthalpy (kcal/mol)
- C-S: methyl radical ([CH3]) + [S]CC=NCc1ccccc1, 75.7
- C-S: C[S] + [CH2]C=NCc1ccccc1, 63.7
- C-C: [CH2]SC + [CH]=NCc1ccccc1, 84.5
- C-N: CSCC=[N] + benzyl radical ([CH2]c1ccccc1), 63.5
- C-C: [CH2]N=CCSC + phenyl radical ([c]1ccccc1), 90.9
- C-H: [CH2]SCC=NCc1ccccc1 + hydrogen atom ([H]), 94.5
- C-H: CS[CH]C=NCc1ccccc1 + hydrogen atom ([H]), 84.8
- C-H: CSC[C]=NCc1ccccc1 + hydrogen atom ([H]), 98.0
- C-H: CSCC=N[CH]c1ccccc1 + hydrogen atom ([H]), 80.0
- C-H: CSCC=NCc1[c]cccc1 + hydrogen atom ([H]), 112.8
- C-H: CSCC=NCc1c[c]ccc1 + hydrogen atom ([H]), 112.6
- C-H: CSCC=NCc1cc[c]cc1 + hydrogen atom ([H]), 112.9

CS(=O)(=O)C1CC(CO)C(=O)O1:

- C-S: methyl radical ([CH3]) + O=C1OC([S](=O)=O)CC1CO, 73.0
- C-S: C[S](=O)=O + O=C1O[CH]CC1CO, 69.1
- C-C: CS(=O)(=O)C1C[CH]C(=O)O1 + [CH2]O, 84.1
- C-O: [CH2]C1CC(S(C)(=O)=O)OC1=O + hydroxyl radical ([OH]), 96.6
- C-H: [CH2]S(=O)(=O)C1CC(CO)C(=O)O1 + hydrogen atom ([H]), 104.9
- C-H: CS(=O)(=O)[C]1CC(CO)C(=O)O1 + hydrogen atom ([H]), 99.8
- C-H: CS(=O)(=O)C1[CH]C(CO)C(=O)O1 + hydrogen atom ([H]), 99.8
- C-H: CS(=O)(=O)C1C[C](CO)C(=O)O1 + hydrogen atom ([H]), 93.9
- C-H: CS(=O)(=O)C1CC([CH]O)C(=O)O1 + hydrogen atom ([H]), 95.1
- O-H: CS(=O)(=O)C1CC(C[O])C(=O)O1 + hydrogen atom ([H]), 106.8

C=Cc1cccc(S(=O)(=O)NCC(=O)OC)c1:

- C-C: vinyl radical ([CH]=C) + COC(=O)CNS(=O)(=O)c1c[c]ccc1, 116.4
- C-S: C=Cc1c[c]ccc1 + COC(=O)CN[S](=O)=O, 86.0
- N-S: C=Cc1cccc([S](=O)=O)c1 + COC(=O)C[NH], 74.8
- C-N: C=Cc1cccc(S([NH])(=O)=O)c1 + [CH2]C(=O)OC, 88.4
- C-C: [CH2]NS(=O)(=O)c1cccc(C=C)c1 + CO[C]=O, 89.3
- C-O: C=Cc1cccc(S(=O)(=O)NC[C]=O)c1 + methoxy radical (C[O]), 101.8
- C-O: C=Cc1cccc(S(=O)(=O)NCC([O])=O)c1 + methyl radical ([CH3]), 90.4
- C-H: [CH]=Cc1cccc(S(=O)(=O)NCC(=O)OC)c1 + hydrogen atom ([H]), 110.9
- C-H: C=[C]c1cccc(S(=O)(=O)NCC(=O)OC)c1 + hydrogen atom ([H]), 103.6
- C-H: C=Cc1[c]ccc(S(=O)(=O)NCC(=O)OC)c1 + hydrogen atom ([H]), 112.4
- C-H: C=Cc1c[c]cc(S(=O)(=O)NCC(=O)OC)c1 + hydrogen atom ([H]), 112.4
- C-H: C=Cc1cc[c]c(S(=O)(=O)NCC(=O)OC)c1 + hydrogen atom ([H]), 114.8
- N-H: C=Cc1cccc(S(=O)(=O)[N]CC(=O)OC)c1 + hydrogen atom ([H]), 105.6
- C-H: C=Cc1cccc(S(=O)(=O)N[CH]C(=O)OC)c1 + hydrogen atom ([H]), 86.4
- C-H: [CH2]OC(=O)CNS(=O)(=O)c1cccc(C=C)c1 + hydrogen atom ([H]), 100.2
- C-H: C=Cc1[c]c(S(=O)(=O)NCC(=O)OC)ccc1 + hydrogen atom ([H]), 112.8

CN=C(CS(C)(=O)=O)OC:

- C-N: methyl radical ([CH3]) + COC(=[N])CS(C)(=O)=O, 81.1
- C-C: CN=[C]OC + [CH2]S(C)(=O)=O, 95.5
- C-S: [CH2]C(=NC)OC + C[S](=O)=O, 64.2
- C-S: CN=C(C[S](=O)=O)OC + methyl radical ([CH3]), 73.0
- C-O: CN=[C]CS(C)(=O)=O + methoxy radical (C[O]), 96.0
- C-H: [CH2]N=C(CS(C)(=O)=O)OC + hydrogen atom ([H]), 89.3
- C-H: CN=C([CH]S(C)(=O)=O)OC + hydrogen atom ([H]), 97.7
- C-H: [CH2]S(=O)(=O)CC(=NC)OC + hydrogen atom ([H]), 104.7
- C-H: [CH2]OC(CS(C)(=O)=O)=NC + hydrogen atom ([H]), 99.0